Calculated proton affinities (gas phase, 298.15 K, from a machine-learned potential, ±0.5 kcal/mol)

NC1CCCC(S)C1

ion formed: atom, proton affinity (kcal/mol)
- [NH3+]C1CCCC(S)C1: N, 225.4

NCC1CCCC(N)C1

- NC1CCCC(C[NH3+])C1: N, 233.4
- NCC1CCCC([NH3+])C1: N, 232.7

NCC1CCCC(O)C1

- [NH3+]CC1CCCC(O)C1: N, 232.0

NCC1CCCC(S)C1

- [NH3+]CC1CCCC(S)C1: N, 220.3
- NCC1CCCC([SH2+])C1: S, 198.5